Bond strengths (computed, isolated molecules, 298.15 K, from a machine-learned potential, ±0.5 kcal/mol):

COCNC(=O)CSC

bond	radicals formed	bond dissociation enthalpy (kcal/mol)
C-O	methyl radical ([CH3]) + CSCC(=O)NC[O]	84.4
C-O	methoxy radical (C[O]) + [CH2]NC(=O)CSC	82.5
C-N	[CH2]OC + CSCC([NH])=O	97.8
C-N	COC[NH] + CSC[C]=O	99.1
C-C	COCN[C]=O + [CH2]SC	81.5
C-S	[CH2]C(=O)NCOC + C[S]	71.0
C-S	COCNC(=O)C[S] + methyl radical ([CH3])	74.9
C-H	[CH2]OCNC(=O)CSC + hydrogen atom ([H])	96.2
C-H	CO[CH]NC(=O)CSC + hydrogen atom ([H])	94.6
N-H	COC[N]C(=O)CSC + hydrogen atom ([H])	109.9
C-H	COCNC(=O)[CH]SC + hydrogen atom ([H])	89.4
C-H	[CH2]SCC(=O)NCOC + hydrogen atom ([H])	95.0

CP(C)c1ccc(S(N)(=O)=O)cc1CN

bond	radicals formed	bond dissociation enthalpy (kcal/mol)
C-P	methyl radical ([CH3]) + C[P]c1ccc(S(N)(=O)=O)cc1CN	70.2
C-P	C[P]C + NCc1[c]ccc(S(N)(=O)=O)c1	85.1
C-S	CP(C)c1cc[c]cc1CN + N[S](=O)=O	84.8
N-S	CP(C)c1ccc([S](=O)=O)cc1CN + amino radical ([NH2])	76.3
C-C	CP(C)c1[c]cc(S(N)(=O)=O)cc1 + [CH2]N	94.3
C-N	[CH2]c1cc(S(N)(=O)=O)ccc1P(C)C + amino radical ([NH2])	73.4
C-H	[CH2]P(C)c1ccc(S(N)(=O)=O)cc1CN + hydrogen atom ([H])	96.2
C-H	CP(C)c1[c]cc(S(N)(=O)=O)cc1CN + hydrogen atom ([H])	110.9
C-H	CP(C)c1c[c]c(S(N)(=O)=O)cc1CN + hydrogen atom ([H])	114.2
N-H	CP(C)c1ccc(S([NH])(=O)=O)cc1CN + hydrogen atom ([H])	105.8
C-H	CP(C)c1ccc(S(N)(=O)=O)[c]c1CN + hydrogen atom ([H])	113.8
C-H	CP(C)c1ccc(S(N)(=O)=O)cc1[CH]N + hydrogen atom ([H])	79.5
N-H	CP(C)c1ccc(S(N)(=O)=O)cc1C[NH] + hydrogen atom ([H])	101.2

CN(C)c1cc(Cc2ccccc2)c(C#N)o1

bond	radicals formed	bond dissociation enthalpy (kcal/mol)
C-N	methyl radical ([CH3]) + C[N]c1cc(Cc2ccccc2)c(C#N)o1	63.3
C-N	C[N]C + N#Cc1o[c]cc1Cc1ccccc1	107.0
C-C	CN(C)c1c[c]c(C#N)o1 + benzyl radical ([CH2]c1ccccc1)	100.1
C-C	[CH2]c1cc(N(C)C)oc1C#N + phenyl radical ([c]1ccccc1)	90.3
C-C	CN(C)c1cc(Cc2ccccc2)[c]o1 + [C]#N	141.4
C-H	[CH2]N(C)c1cc(Cc2ccccc2)c(C#N)o1 + hydrogen atom ([H])	92.1
C-H	CN(C)c1[c]c(Cc2ccccc2)c(C#N)o1 + hydrogen atom ([H])	121.0
C-H	CN(C)c1cc([CH]c2ccccc2)c(C#N)o1 + hydrogen atom ([H])	81.5
C-H	CN(C)c1cc(Cc2[c]cccc2)c(C#N)o1 + hydrogen atom ([H])	112.5
C-H	CN(C)c1cc(Cc2c[c]ccc2)c(C#N)o1 + hydrogen atom ([H])	112.6
C-H	CN(C)c1cc(Cc2cc[c]cc2)c(C#N)o1 + hydrogen atom ([H])	112.9

C=C=Cc1ccc(N)cc1

bond	radicals formed	bond dissociation enthalpy (kcal/mol)
C-C	[CH]=C=C + Nc1cc[c]cc1	96.6
C-N	C=C=Cc1cc[c]cc1 + amino radical ([NH2])	104.3
C-H	[CH]=C=Cc1ccc(N)cc1 + hydrogen atom ([H])	83.0
C-H	C=C=[C]c1ccc(N)cc1 + hydrogen atom ([H])	85.5
C-H	C=C=Cc1[c]cc(N)cc1 + hydrogen atom ([H])	112.8
C-H	C=C=Cc1c[c]c(N)cc1 + hydrogen atom ([H])	113.0
N-H	C=C=Cc1ccc([NH])cc1 + hydrogen atom ([H])	88.7

C#CC(CC)CF

bond	radicals formed	bond dissociation enthalpy (kcal/mol)
C-C	[C]#C + CC[CH]CF	124.4
C-C	C#C[CH]CF + ethyl radical ([CH2]C)	79.3
C-C	C#CC([CH2])CF + methyl radical ([CH3])	91.2
C-C	C#C[CH]CC + [CH2]F	80.5
C-F	C#CC([CH2])CC + fluorine atom ([F])	113.8
C-H	[C]#CC(CC)CF + hydrogen atom ([H])	133.3
C-H	C#C[C](CC)CF + hydrogen atom ([H])	88.6
C-H	C#CC([CH]C)CF + hydrogen atom ([H])	100.2
C-H	C#CC(C[CH2])CF + hydrogen atom ([H])	101.7
C-H	C#CC([CH]F)CC + hydrogen atom ([H])	100.8

COCN(C)C(=O)COC(C)=O

bond	radicals formed	bond dissociation enthalpy (kcal/mol)
C-O	methyl radical ([CH3]) + CC(=O)OCC(=O)N(C)C[O]	84.7
C-O	methoxy radical (C[O]) + [CH2]N(C)C(=O)COC(C)=O	81.9
C-N	[CH2]OC + C[N]C(=O)COC(C)=O	90.0
C-N	COC[N]C(=O)COC(C)=O + methyl radical ([CH3])	90.2
C-N	C[N]COC + CC(=O)OC[C]=O	92.6
C-C	COCN(C)[C]=O + [CH2]OC(C)=O	83.1
C-O	[CH2]C(=O)N(C)COC + CC([O])=O	83.9
C-O	COCN(C)C(=O)C[O] + acetyl radical (C[C]=O)	100.6
C-C	COCN(C)C(=O)CO[C]=O + methyl radical ([CH3])	96.7
C-H	[CH2]OCN(C)C(=O)COC(C)=O + hydrogen atom ([H])	96.9
C-H	CO[CH]N(C)C(=O)COC(C)=O + hydrogen atom ([H])	95.3
C-H	[CH2]N(COC)C(=O)COC(C)=O + hydrogen atom ([H])	95.0
C-H	COCN(C)C(=O)[CH]OC(C)=O + hydrogen atom ([H])	95.1
C-H	[CH2]C(=O)OCC(=O)N(C)COC + hydrogen atom ([H])	98.9

CC(=O)Oc1ccnc(S)n1

bond	radicals formed	bond dissociation enthalpy (kcal/mol)
C-C	methyl radical ([CH3]) + O=[C]Oc1ccnc(S)n1	92.7
C-O	acetyl radical (C[C]=O) + [O]c1ccnc(S)n1	84.6
C-O	CC([O])=O + Sc1n[c]ccn1	98.2
C-S	CC(=O)Oc1ccn[c]n1 + sulfanyl radical ([SH])	87.5
C-H	[CH2]C(=O)Oc1ccnc(S)n1 + hydrogen atom ([H])	98.5
C-H	CC(=O)Oc1[c]cnc(S)n1 + hydrogen atom ([H])	115.2
C-H	CC(=O)Oc1c[c]nc(S)n1 + hydrogen atom ([H])	108.1
S-H	CC(=O)Oc1ccnc([S])n1 + hydrogen atom ([H])	89.7

c1snc2c1NCCC2

bond	radicals formed	bond dissociation enthalpy (kcal/mol)
C-H	[c]1snc2c1NCCC2 + hydrogen atom ([H])	117.3
N-H	c1snc2c1[N]CCC2 + hydrogen atom ([H])	85.4
C-H	[CH]1CCc2nscc2N1 + hydrogen atom ([H])	90.9
C-H	[CH]1CNc2csnc2C1 + hydrogen atom ([H])	100.3
C-H	[CH]1CCNc2csnc21 + hydrogen atom ([H])	86.9